Acidities (calculated, gas phase, 298.15 K, machine-learned potential, ±2 kJ/mol)

O=C(O)C1CCCC(Cl)C1

ion formed	atom	deprotonation enthalpy (kJ/mol)
O=C([O-])C1CCCC(Cl)C1	O	1414
O=C(O)[C-]1CCCC(Cl)C1	C	1508

CC(C)c1nc(O)cs1

ion formed	atom	deprotonation enthalpy (kJ/mol)
CC(C)c1nc([O-])cs1	O	1456

CC(=O)OCC(C)N(C)C

ion formed	atom	deprotonation enthalpy (kJ/mol)
[CH2-]C(=O)OCC(C)N(C)C	C	1543